# Interaction energies (calculated, isolated molecules, molecules kept rigid in the shapes that they have in contact, zero with the same shapes far apart, machine-learned potential, ±0.4 kJ/mol)

## COC[C@@H](O)Cl and CC (ethane), C···C

| distance (Å) | energy (kJ/mol) |
| --- | --- |
| 3.25 | -5.8 |
| 3.45 | -9.9 |
| 3.65 | -10.8 |
| 3.85 | -10.3 |
| 4.05 | -9.1 |
| 4.35 | -7.1 |
| 4.65 | -5.3 |
| 5.15 | -3.1 |
| 5.65 | -1.8 |
| 6.65 | -0.7 |
| 7.65 | -0.3 |
| 9.65 | -0.1 |

## C[C@@H]1CCN=N1 and F (hydrogen fluoride), N···H

| distance (Å) | energy (kJ/mol) |
| --- | --- |
| 1.33 | -12.3 |
| 1.53 | -42.3 |
| 1.73 | -48.6 |
| 1.93 | -45.5 |
| 2.13 | -39.3 |
| 2.43 | -29.6 |
| 2.73 | -21.7 |
| 3.23 | -13.1 |
| 3.73 | -8.4 |
| 4.73 | -4.0 |
| 5.73 | -2.1 |
| 7.73 | -0.9 |

## C[C@@H](Br)CCl and F (hydrogen fluoride), Cl···H

| distance (Å) | energy (kJ/mol) |
| --- | --- |
| 1.83 | -4.2 |
| 2.03 | -17.2 |
| 2.23 | -20.0 |
| 2.43 | -18.5 |
| 2.63 | -15.6 |
| 2.93 | -11.2 |
| 3.23 | -7.6 |
| 3.73 | -3.8 |
| 4.23 | -1.8 |
| 5.23 | -0.4 |
| 6.23 | 0.0 |
| 8.23 | 0.1 |

## COC(C)(O)O and CC=O (acetaldehyde), H···O

| distance (Å) | energy (kJ/mol) |
| --- | --- |
| 1.44 | -9.4 |
| 1.64 | -30.9 |
| 1.84 | -35.5 |
| 2.04 | -33.1 |
| 2.24 | -28.4 |
| 2.54 | -21.1 |
| 2.84 | -15.2 |
| 3.34 | -8.9 |
| 3.84 | -5.4 |
| 4.84 | -2.3 |
| 5.84 | -1.1 |
| 7.84 | -0.4 |

## CNC (dimethylamine) and N#Cc1ccccc1 (benzonitrile), N···C

| distance (Å) | energy (kJ/mol) |
| --- | --- |
| 2.93 | -15.0 |
| 3.13 | -22.1 |
| 3.33 | -23.8 |
| 3.53 | -22.8 |
| 3.73 | -20.5 |
| 4.03 | -16.5 |
| 4.33 | -12.8 |
| 4.83 | -8.3 |
| 5.33 | -5.4 |
| 6.33 | -2.5 |
| 7.33 | -1.4 |
| 9.33 | -0.5 |

## SC#CCCl and NC=O (formamide), S···O

| distance (Å) | energy (kJ/mol) |
| --- | --- |
| 2.86 | -20.5 |
| 3.06 | -37.4 |
| 3.26 | -41.3 |
| 3.46 | -39.2 |
| 3.66 | -34.7 |
| 3.96 | -27.2 |
| 4.26 | -20.8 |
| 4.76 | -13.2 |
| 5.26 | -8.7 |
| 6.26 | -4.1 |
| 7.26 | -2.2 |
| 9.26 | -0.9 |